Effects of one substituent, calculated (isolated molecules, 298.15 K, ±2 kJ/mol)

Bond dissociation enthalpy:

substituent,molecule,product,bond dissociation enthalpy (kJ/mol)
carboxy,CC(C)CC(=O)NCC(=O)O,CC(C)[CH]C(=O)NCC(=O)O + [H],397
fluoro,CC(C)CC(=O)NCF,CC(C)[CH]C(=O)NCF + [H],396
vinyl,C=CCNC(=O)CC(C)C,C=CCNC(=O)[CH]C(C)C + [H],397
ethyl,CCCNC(=O)CC(C)C,CCCNC(=O)[CH]C(C)C + [H],398
cyclopropyl,CC(C)CC(=O)NCC1CC1,CC(C)[CH]C(=O)NCC1CC1 + [H],399

Deprotonation enthalpy:

substituent,molecule,product,deprotonation enthalpy (kJ/mol)
acetoxy,CC(=O)Oc1ccc(C2CC2)[nH]1,CC(=O)Oc1ccc(C2CC2)[n-]1,1444
ethynyl,C#Cc1ccc(C2CC2)[nH]1,C#Cc1ccc(C2CC2)[n-]1,1456
cyclopropyl,c1cc(C2CC2)[nH]c1C1CC1,c1cc(C2CC2)[n-]c1C1CC1,1486
isopropyl,CC(C)c1ccc(C2CC2)[nH]1,CC(C)c1ccc(C2CC2)[n-]1,1482
nitro,O=[N+]([O-])c1ccc(C2CC2)[nH]1,O=[N+]([O-])c1ccc(C2CC2)[n-]1,1401